Calculated conformers (isolated molecules, atoms numbered as in the SMILES, hydrogens last, from a machine-learned potential, ±0.4 kJ/mol)

**CC[C@@H]1[C@H]2CCC[C@@H]2CCCN1Cc1onnc1C**

conformer	shape	relative energy (kJ/mol)
1	C1-C2-C3-C4 -168°; C11-N12-C13-C14 -152°; N12-C13-C14-O15 76°	0.00
2	C1-C2-C3-C4 70°; C11-N12-C13-C14 164°; N12-C13-C14-O15 135°	4.78
3	C1-C2-C3-C4 71°; C11-N12-C13-C14 64°; N12-C13-C14-O15 68°	6.56
4	C1-C2-C3-C4 -60°; C11-N12-C13-C14 68°; N12-C13-C14-O15 -130°	8.05
5	C1-C2-C3-C4 -61°; C11-N12-C13-C14 167°; N12-C13-C14-O15 119°	9.80

**CC[C@@H]1[C@@H]2CCN(C=O)[C@H]2O[C@@]2(B(O)O)N[C@H](NC)C[C@@H]12**

conformer	shape	relative energy (kJ/mol)
1	C1-C2-C3-C4 -175°; C6-N7-C8-O9 11°; O11-C12-B13-O14 148°; C12-B13-O14-H35 -8°; C12-B13-O15-H36 179°; C2 on C3 axial; C5 on C4 equatorial; N7 on C10 equatorial; B13 on C12 axial; N16 on C12 equatorial; C20 on C21 axial; hydrogen bond O14-H···N16 2.18 Å	0.00
2	C1-C2-C3-C4 -86°; C6-N7-C8-O9 7°; O11-C12-B13-O14 -167°; C12-B13-O14-H35 -5°; C12-B13-O15-H36 -1°; C2 on C3 axial; C5 on C4 equatorial; N7 on C10 equatorial; B13 on C12 axial; N16 on C12 equatorial; C20 on C21 axial; hydrogen bond O15-H···O11 2.29 Å	13.71
3	C1-C2-C3-C4 -87°; C6-N7-C8-O9 9°; O11-C12-B13-O14 14°; C12-B13-O14-H35 -1°; C12-B13-O15-H36 -6°; C2 on C3 axial; C5 on C4 equatorial; N7 on C10 equatorial; B13 on C12 axial; N16 on C12 equatorial; C20 on C21 axial	14.86
4	C1-C2-C3-C4 -174°; C6-N7-C8-O9 9°; O11-C12-B13-O14 31°; C12-B13-O14-H35 175°; C12-B13-O15-H36 -172°; C2 on C3 axial; C5 on C4 equatorial; N7 on C10 equatorial; B13 on C12 axial; N16 on C12 equatorial; C20 on C21 axial	20.60
5	C1-C2-C3-C4 -174°; C6-N7-C8-O9 8°; O11-C12-B13-O14 12°; C12-B13-O14-H35 177°; C12-B13-O15-H36 -176°; C2 on C3 axial; C5 on C4 equatorial; N7 on C10 equatorial; B13 on C12 axial; N16 on C12 equatorial; C20 on C21 axial	30.66

**CC[C@@H]1[C@@H]2CCN(C=O)[C@H]2O[C@]2(B(O)O)N[C@@H](NC)C[C@H]12**

conformer	shape	relative energy (kJ/mol)
1	C1-C2-C3-C4 -173°; C6-N7-C8-O9 11°; O11-C12-B13-O14 167°; C12-B13-O14-H35 179°; C12-B13-O15-H36 3°; hydrogen bond O15-H···O11 2.14 Å	0.00
2	C1-C2-C3-C4 -174°; C6-N7-C8-O9 10°; O11-C12-B13-O14 -1°; C12-B13-O14-H35 -3°; C12-B13-O15-H36 177°; hydrogen bond O14-H···O11 2.14 Å	10.64
3	C1-C2-C3-C4 -130°; C6-N7-C8-O9 11°; O11-C12-B13-O14 141°; C12-B13-O14-H35 178°; C12-B13-O15-H36 12°	12.57
4	C1-C2-C3-C4 -174°; C6-N7-C8-O9 5°; O11-C12-B13-O14 -152°; C12-B13-O14-H35 -179°; C12-B13-O15-H36 179°	40.95

**CC[C@@H]1[C@@H]2CCN(C=O)[C@H]2O[C@]2(B(O)O)N[C@H](NC)C[C@@H]12**

conformer	shape	relative energy (kJ/mol)
1	C1-C2-C3-C4 -81°; C6-N7-C8-O9 10°; O11-C12-B13-O14 -17°; C12-B13-O14-H35 7°; C12-B13-O15-H36 176°; hydrogen bond O14-H···O11 2.15 Å	0.00
2	C1-C2-C3-C4 -81°; C6-N7-C8-O9 10°; O11-C12-B13-O14 -15°; C12-B13-O14-H35 2°; C12-B13-O15-H36 176°; hydrogen bond O14-H···O11 2.18 Å	7.51

**CC[C@@H]1C[C@@H](B(O)O)[C@H](F)[C@@H]2CC[C@@H]2N1**

conformer	shape	relative energy (kJ/mol)
1	C1-C2-C3-C4 -57°; C4-C5-B6-O7 141°; C5-B6-O7-H25 2°; C5-B6-O8-H26 -177°	0.00
2	C1-C2-C3-C4 64°; C4-C5-B6-O7 173°; C5-B6-O7-H25 177°; C5-B6-O8-H26 3°	0.27
3	C1-C2-C3-C4 -172°; C4-C5-B6-O7 0°; C5-B6-O7-H25 -177°; C5-B6-O8-H26 0°	0.55
4	C1-C2-C3-C4 -172°; C4-C5-B6-O7 -11°; C5-B6-O7-H25 -177°; C5-B6-O8-H26 177°	7.90
5	C1-C2-C3-C4 -66°; C4-C5-B6-O7 172°; C5-B6-O7-H25 177°; C5-B6-O8-H26 -176°	11.36

**CC[C@@H]1C[C@@H](B(O)O)[C@H](F)[C@H]2CC[C@@H]2N1**

conformer	shape	relative energy (kJ/mol)
1	C1-C2-C3-C4 -73°; C4-C5-B6-O7 -6°; C5-B6-O7-H25 -179°; C5-B6-O8-H26 2°	0.00
2	C1-C2-C3-C4 63°; C4-C5-B6-O7 -47°; C5-B6-O7-H25 2°; C5-B6-O8-H26 177°	1.70
3	C1-C2-C3-C4 -60°; C4-C5-B6-O7 -113°; C5-B6-O7-H25 -6°; C5-B6-O8-H26 -179°	9.91
4	C1-C2-C3-C4 -71°; C4-C5-B6-O7 -47°; C5-B6-O7-H25 -178°; C5-B6-O8-H26 176°	10.62